Calculated conformers (isolated molecules, atoms numbered as in the SMILES, hydrogens last, from a machine-learned potential, ±0.1 kcal/mol)

CN(C)/C=N\OC(=O)CO

| conformer | shape | relative energy (kcal/mol) |
| --- | --- | --- |
| 1 | C1-N2-C4-N5 7°; C4-N5-O6-C7 -178°; N5-O6-C7-O8 -180°; O6-C7-C9-O10 179°; C7-C9-O10-H20 1°; hydrogen bond O10-H···O8 2.03 Å | 0.00 |
| 2 | C1-N2-C4-N5 167°; C4-N5-O6-C7 -169°; N5-O6-C7-O8 174°; O6-C7-C9-O10 -57°; C7-C9-O10-H20 64°; hydrogen bond O10-H···N5 2.01 Å | 2.15 |

N#CCCC(O)(O)F

| conformer | shape | relative energy (kcal/mol) |
| --- | --- | --- |
| 1 | C2-C3-C4-C5 -178°; C3-C4-C5-O6 60°; C4-C5-O6-H13 76°; C4-C5-O7-H14 168° | 0.00 |
| 2 | C2-C3-C4-C5 -57°; C3-C4-C5-O6 79°; C4-C5-O6-H13 -58°; C4-C5-O7-H14 175° | 0.17 |
| 3 | C2-C3-C4-C5 -179°; C3-C4-C5-O6 176°; C4-C5-O6-H13 66°; C4-C5-O7-H14 -180° | 1.36 |
| 4 | C2-C3-C4-C5 -78°; C3-C4-C5-O6 174°; C4-C5-O6-H13 -176°; C4-C5-O7-H14 51° | 1.50 |
| 5 | C2-C3-C4-C5 -178°; C3-C4-C5-O6 -177°; C4-C5-O6-H13 178°; C4-C5-O7-H14 73° | 1.53 |

CN(C)c1cc(O)cnn1

| conformer | shape | relative energy (kcal/mol) |
| --- | --- | --- |
| 1 | C1-N2-C4-C5 -15°; C5-C6-O7-H18 180° | 0.00 |
| 2 | C1-N2-C4-C5 16°; C5-C6-O7-H18 1° | 0.47 |

CC(=O)CC[C@H](Cl)c1ccco1

| conformer | shape | relative energy (kcal/mol) |
| --- | --- | --- |
| 1 | C1-C2-C4-C5 177°; C2-C4-C5-C6 -66°; C4-C5-C6-Cl7 -60°; C5-C6-C8-C9 -129° | 0.00 |
| 2 | C1-C2-C4-C5 -176°; C2-C4-C5-C6 65°; C4-C5-C6-Cl7 177°; C5-C6-C8-C9 -128° | 0.06 |
| 3 | C1-C2-C4-C5 173°; C2-C4-C5-C6 -67°; C4-C5-C6-Cl7 -61°; C5-C6-C8-C9 119° | 1.12 |
| 4 | C1-C2-C4-C5 -165°; C2-C4-C5-C6 62°; C4-C5-C6-Cl7 174°; C5-C6-C8-C9 87° | 1.17 |
| 5 | C1-C2-C4-C5 175°; C2-C4-C5-C6 178°; C4-C5-C6-Cl7 -177°; C5-C6-C8-C9 -132° | 1.38 |

C[C@H]1CCC[C@H](C(=O)O)CC1

| conformer | shape | relative energy (kcal/mol) |
| --- | --- | --- |
| 1 | C5-C6-C7-O8 -109°; C6-C7-O9-H23 -178° | 0.00 |
| 2 | C5-C6-C7-O8 -29°; C6-C7-O9-H23 177° | 0.22 |
| 3 | C5-C6-C7-O8 -3°; C6-C7-O9-H23 -179° | 0.25 |
| 4 | C5-C6-C7-O8 -92°; C6-C7-O9-H23 -177° | 0.41 |
| 5 | C5-C6-C7-O8 -156°; C6-C7-O9-H23 177° | 1.39 |

C[C@H]1CCC[C@@H](C(=O)O)CC1

| conformer | shape | relative energy (kcal/mol) |
| --- | --- | --- |
| 1 | C5-C6-C7-O8 32°; C6-C7-O9-H23 -177° | 0.00 |
| 2 | C5-C6-C7-O8 3°; C6-C7-O9-H23 179° | 0.41 |
| 3 | C5-C6-C7-O8 17°; C6-C7-O9-H23 -178° | 0.45 |
| 4 | C5-C6-C7-O8 126°; C6-C7-O9-H23 -179° | 0.55 |
| 5 | C5-C6-C7-O8 -104°; C6-C7-O9-H23 -179° | 0.96 |